Reaction energies, computed (gas phase, 298.15 K, machine-learned potential, ±0.9 kcal/mol)

reaction	type	reaction enthalpy (kcal/mol)	ΔG (kcal/mol)
ClCOC1CCN(Cc2ccccc2)CC1 + hydrogen chloride (Cl) ⇌ COC1CCN(Cc2ccccc2)CC1 + chlorine (ClCl)	reverse of the chlorination of a saturated carbon	32.7	31.8